Calculated forces (kJ/mol/Å, ±0.9) and positions (Å), a distorted molecule. Atoms in the order of the SMILES, hydrogens last

**C#C/C=C\C=N\c1ccccc1**

Energy above the relaxed shape: 1068.7 kJ/mol

Forces:
C1 1581.2 779.8 -961.7
C2 -1509.7 -981.3 1125.4
C3 271.8 95.3 -545.6
C4 -341.8 362.7 590.7
C5 -714.5 -546.0 369.6
N6 579.3 -1744.9 -9.8
C7 -624.1 1200.8 -59.2
C8 1345.3 1131.3 151.0
C9 -858.7 246.6 -78.8
C10 653.6 -389.5 189.9
C11 189.4 -337.0 -276.1
C12 -45.7 825.9 95.9
H13 -153.2 -70.6 122.0
H14 84.2 73.0 23.9
H15 25.7 20.2 -188.6
H16 372.9 361.8 -401.0
H17 -821.4 -1185.8 -190.3
H18 247.2 -151.8 13.8
H19 -177.9 501.2 -71.3
H20 -268.9 -96.3 59.5
H21 164.8 -95.5 40.8

Positions:
C1 3.438 -2.142 -1.549
C2 2.553 -2.548 -1.077
C3 1.596 -3.400 -0.027
C4 0.439 -2.796 0.052
C5 0.288 -1.231 0.150
N6 -0.901 -0.618 0.668
C7 -0.922 0.531 0.463
C8 -2.504 0.976 0.410
C9 -2.483 2.274 0.178
C10 -1.604 3.292 0.332
C11 -0.267 2.954 0.653
C12 0.084 1.371 0.471
H13 4.285 -1.721 -2.158
H14 1.584 -4.504 -0.033
H15 -0.229 -3.230 0.889
H16 0.814 -0.739 -0.472
H17 -2.901 0.222 0.288
H18 -3.609 2.805 0.002
H19 -1.693 4.248 0.203
H20 0.733 3.600 0.560
H21 1.095 1.197 0.578